## Conformers (computed, gas phase, atoms numbered as in the SMILES, hydrogens last, machine-learned potential, ±0.004 eV)

### Cc1cnnc2c1C[C@H](N(N)C(=O)O)C[C@@]2(Cl)[C@@H](C)Cl

conformer,shape,ΔE (eV)
1,C8-C9-N10-N11 -58°; C9-N10-N11-H28 -117°; C9-N10-C12-O13 164°; N10-C12-O14-H30 -178°; C15-C16-C18-C19 -52°,0.000
2,C8-C9-N10-N11 -62°; C9-N10-N11-H28 127°; C9-N10-C12-O13 -166°; N10-C12-O14-H30 178°; C15-C16-C18-C19 -52°,0.005
3,C8-C9-N10-N11 -65°; C9-N10-N11-H28 133°; C9-N10-C12-O13 -165°; N10-C12-O14-H30 178°; C15-C16-C18-C19 -169°,0.069
4,C8-C9-N10-N11 -63°; C9-N10-N11-H28 136°; C9-N10-C12-O13 165°; N10-C12-O14-H30 180°; C15-C16-C18-C19 -170°,0.070
5,C8-C9-N10-N11 120°; C9-N10-N11-H28 -127°; C9-N10-C12-O13 -178°; N10-C12-O14-H30 -180°; C15-C16-C18-C19 -55°,0.134

### Cc1cnnc2c1CC[C@H](NN)C2

conformer,shape,ΔE (eV)
1,C9-C10-N11-N12 73°; C10-N11-N12-H24 -154°,0.000
2,C9-C10-N11-N12 76°; C10-N11-N12-H24 31°,0.003
3,C9-C10-N11-N12 170°; C10-N11-N12-H24 87°,0.003
4,C9-C10-N11-N12 171°; C10-N11-N12-H24 153°,0.035
5,C9-C10-N11-N12 172°; C10-N11-N12-H24 -88°,0.041

### Cc1cnnc2snc(B(O)O[Si](C)(C)C)c12

conformer,shape,ΔE (eV)
1,N8-C9-B10-O11 4°; C9-B10-O11-H22 -1°; C9-B10-O12-Si13 -180°; B10-O12-Si13-C14 -176°; hydrogen bond O11-H···N8 2.17 Å,0.000
2,N8-C9-B10-O11 138°; C9-B10-O11-H22 -177°; C9-B10-O12-Si13 -6°; B10-O12-Si13-C14 -39°,0.111
3,N8-C9-B10-O11 -136°; C9-B10-O11-H22 177°; C9-B10-O12-Si13 8°; B10-O12-Si13-C14 36°,0.112

### Cc1cnncc1C#C[C@H]1C[C@H]2CC[C@H](S(N)(=O)=O)N[C@@H]2CS1

conformer,shape,ΔE (eV)
1,C14-C15-S16-N17 -60°; C15-S16-N17-H38 74°; C9 on C10 equatorial; C13 on C12 equatorial; N20 on C21 equatorial; C11 on C12 equatorial; S16 on C15 equatorial; C22 on C21 equatorial,0.000
2,C14-C15-S16-N17 -55°; C15-S16-N17-H38 -103°; C9 on C10 equatorial; C13 on C12 equatorial; N20 on C21 equatorial; C11 on C12 equatorial; S16 on C15 equatorial; C22 on C21 equatorial,0.008
3,C14-C15-S16-N17 -171°; C15-S16-N17-H38 -115°; C9 on C10 equatorial; C13 on C12 equatorial; N20 on C21 equatorial; C11 on C12 equatorial; S16 on C15 equatorial; C22 on C21 equatorial,0.048
4,C14-C15-S16-N17 -172°; C15-S16-N17-H38 -114°; C9 on C10 equatorial; C13 on C12 equatorial; N20 on C21 equatorial; C11 on C12 equatorial; S16 on C15 equatorial; C22 on C21 equatorial,0.049
5,C14-C15-S16-N17 75°; C15-S16-N17-H38 106°,0.265